**Calculated vibrations (gas phase, harmonic)**

CCO[C@]1([C@@H](CO)OC)C[C@@H](Br)c2c1cnn2C(F)(F)F, C12H16BrF3N2O3

Vibrational wavenumbers, cm⁻¹: 24, 29, 38, 44, 51, 81, 86, 88, 98, 116, 131, 145, 166, 196, 212, 235, 264, 270, 292, 305, 320, 349, 368, 396, 414, 427, 443, 508, 531, 550, 564, 594, 614, 623, 643, 674, 677, 752, 767, 817, 823, 860, 894, 923, 959, 988, 1010, 1019, 1044, 1072, 1097, 1106, 1123, 1128, 1147, 1151, 1161, 1181, 1188, 1193, 1215, 1220, 1237, 1238, 1248, 1253, 1274, 1310, 1311, 1326, 1331, 1363, 1381, 1394, 1405, 1413, 1433, 1455, 1459, 1476, 1482, 1495, 1500, 1508, 1514, 1518, 1534, 1536, 1615, 2998, 3007, 3016, 3020, 3049, 3059, 3068, 3078, 3100, 3130, 3132, 3136, 3140, 3147, 3253, 3785
Zero-point energy: 179.5 kcal/mol
Entropy at 298.15 K (vibrations below 60 cm^-1 counted as 60): 642.6 J/(mol K)
Rotational constants (GHz): 0.334, 0.198, 0.160

CCC[C@](N)(O)N(C)C, C6H16N2O

Vibrational wavenumbers, cm⁻¹: 70, 105, 137, 181, 224, 239, 252, 276, 292, 318, 333, 369, 411, 422, 430, 519, 552, 633, 735, 760, 864, 880, 920, 955, 1024, 1046, 1071, 1075, 1082, 1121, 1138, 1172, 1195, 1243, 1281, 1294, 1302, 1336, 1363, 1382, 1418, 1422, 1436, 1468, 1487, 1501, 1505, 1508, 1511, 1515, 1523, 1535, 1665, 2974, 2995, 3034, 3038, 3043, 3078, 3090, 3092, 3096, 3111, 3116, 3133, 3146, 3512, 3593, 3807
Zero-point energy: 143.5 kcal/mol
Entropy at 298.15 K (vibrations below 60 cm^-1 counted as 60): 421.9 J/(mol K)
Rotational constants (GHz): 2.380, 1.076, 0.946

C=C(/C=C\C1CCC1)c1ccc([N+](=O)[O-])cc1, C14H15NO2

Vibrational wavenumbers, cm⁻¹: 30, 36, 47, 70, 75, 109, 130, 158, 196, 230, 267, 283, 345, 378, 404, 422, 450, 506, 533, 567, 613, 621, 647, 673, 718, 721, 751, 778, 786, 805, 812, 855, 868, 884, 910, 919, 940, 942, 955, 989, 992, 999, 1001, 1034, 1039, 1101, 1115, 1124, 1134, 1161, 1197, 1206, 1236, 1256, 1260, 1270, 1283, 1287, 1313, 1338, 1347, 1359, 1385, 1421, 1431, 1466, 1481, 1491, 1516, 1533, 1580, 1634, 1645, 1651, 1687, 3053, 3056, 3071, 3093, 3117, 3119, 3125, 3136, 3150, 3159, 3197, 3199, 3232, 3233, 3243
Zero-point energy: 163.8 kcal/mol
Entropy at 298.15 K (vibrations below 60 cm^-1 counted as 60): 523.5 J/(mol K)
Rotational constants (GHz): 0.650, 0.314, 0.241